## Tautomers, calculated (isolated molecules, 298.15 K, ±0.6 kcal/mol)

tautomer A: tautomer B; ΔH (A to B) (kcal/mol); ΔG (A to B) (kcal/mol); B at equilibrium (%)
CCC1CCC(C)(C(O)=[N+]([O-])O)CC1: CCC1CCC(C)(C(O)[N+](=O)[O-])CC1; -11.3; -11.0; >99